Calculated reaction energies (gas phase, 298.15 K, ±0.6 kcal/mol):

reaction	ΔH (kcal/mol)	ΔG (kcal/mol)
C#Cc1ccc(Br)nn1 + nitric acid (O[N+](=O)[O-]) ⇌ C#Cc1nnc(Br)cc1[N+](=O)[O-] + water (O)	-20.3	-19.0
C#Cc1ccc(Br)nn1 + methane (C) ⇌ acetylene (C#C) + Cc1ccc(Br)nn1	3.3	2.7
C#Cc1ccc(Br)nn1 + hydrogen ([H][H]) ⇌ C=Cc1ccc(Br)nn1	-44.7	-35.8
C#Cc1ccc(Br)nn1 + hydrogen chloride (Cl) ⇌ C#Cc1ccc(Cl)nn1 + hydrogen bromide (Br)	0.6	0.6
O=[N+]([O-])CCCCCCO + methane (C) ⇌ CCCC[N+](=O)[O-] + 1-propanol (CCCO)	2.6	0.1
O=[N+]([O-])CCCCCCO ⇌ O=CCCCCC[N+](=O)[O-] + hydrogen ([H][H])	16.1	7.7
O=[N+]([O-])CCCCCCO ⇌ C=CCCCC[N+](=O)[O-] + water (O)	7.8	-2.9
O=[N+]([O-])CCCCCCO + 3 hydrogen ([H][H]) ⇌ NCCCCCCO + 2 water (O)	-104.0	-99.0
O=C(O)CCS + methanol (CO) ⇌ COC(=O)CCS + water (O)	-5.0	-3.7
O=C(O)CCS + methylamine (CN) ⇌ CNC(=O)CCS + water (O)	-6.6	-6.1
O=C(O)CCS + methane (C) ⇌ acetic acid (CC(=O)O) + CCS	3.0	0.2
O=C(O)CCS + chlorine (ClCl) ⇌ O=C(O)CC(S)Cl + hydrogen chloride (Cl)	-26.2	-25.9
CC(=O)CC(=O)OCC(F)(F)F + methanol (CO) ⇌ COC(C)(O)CC(=O)OCC(F)(F)F	-12.8	1.4
CC(=O)CC(=O)OCC(F)(F)F + chlorine (ClCl) ⇌ CC(=O)CC(=O)OC(Cl)C(F)(F)F + hydrogen chloride (Cl)	-25.0	-24.2
CC(=O)CC(=O)OCC(F)(F)F + methane (C) ⇌ CCOC(=O)CC(C)=O + fluoroform (FC(F)F)	3.9	1.9
CC(=O)CC(=O)OCC(F)(F)F + water (O) ⇌ CC(=O)CC(=O)O + OCC(F)(F)F	1.6	0.1
C#CCCCCOC + methane (C) ⇌ acetylene (C#C) + CCCCCOC	7.6	7.0
C#CCCCCOC + hydrogen ([H][H]) ⇌ C=CCCCCOC	-39.5	-31.1
C#CCCCCOC + chlorine (ClCl) ⇌ C#CCCC(Cl)COC + hydrogen chloride (Cl)	-31.1	-30.7
C#CCCCCOC + chlorine (ClCl) ⇌ C#CCCCC(Cl)OC + hydrogen chloride (Cl)	-35.0	-34.1